## Calculated geometry (gas phase, Å, at the energy minimum)

### NS(=O)(=O)[C@H]1CCCCCC[C@H]1CCCCOC(=O)c1ncns1, C15H25N3O4S2

Rotational constants (GHz): 0.341, 0.107, 0.103

49
NS(=O)(=O)[C@H]1CCCCCC[C@H]1CCCCOC(=O)c1ncns1 C15H25N3O4S2
H 4.7480 -0.7041 1.0590
C -4.1784 -1.4519 -0.9221
C -4.0696 -1.2038 0.5887
C -1.2744 -0.8037 -1.1222
C 3.7496 -0.3146 0.8822
N 4.1972 3.8775 1.2249
H 0.7877 -0.5391 2.6668
C 3.4956 3.3141 0.2742
H 3.4271 -0.5753 -0.1223
C 0.6785 -0.9365 0.5423
C -3.1289 -0.0818 1.0723
C 4.1269 5.2244 1.0468
N 0.1172 1.0152 -2.5018
S -0.2804 -0.5747 -2.5858
O -1.1549 -0.7151 -3.7115
H 3.1649 -0.4527 2.9199
N 3.4301 5.7158 0.0421
C 3.2821 1.8580 0.0679
H -1.0768 -2.9043 -1.6417
H -0.4811 0.7877 0.0386
O 2.5990 1.4532 -0.8471
H -1.6520 -2.6056 -0.0277
C 2.7860 -0.7840 1.9521
C -1.7409 -2.2649 -1.0593
H -0.0520 1.4585 -3.3930
H -2.1228 -0.1590 -1.3497
H 1.3334 0.7819 1.6651
H 0.5239 -2.0053 0.7245
H -3.5363 0.2762 2.0191
H -3.4944 -3.4607 -1.2758
O 0.9001 -1.3812 -2.4991
C -0.6570 -0.2834 0.1817
O 3.9059 1.1263 0.9667
C -1.6597 -0.4409 1.3386
H -5.0685 -0.9403 0.9402
S 2.7881 4.4533 -0.7822
H 1.3486 -0.8682 -0.3107
H 2.8139 -1.8770 1.9544
H -3.2208 -2.3608 -2.6141
H -3.1923 0.7695 0.3872
C -3.1818 -2.4447 -1.5271
H 4.6393 5.8890 1.7245
C 1.3482 -0.3087 1.7600
H -1.6123 -1.4655 1.7207
H -4.1166 -0.4915 -1.4406
H -5.1798 -1.8277 -1.1383
H -3.8114 -2.1353 1.1026
H -1.3007 0.1903 2.1527
H 1.0528 1.1711 -2.1435

### NS(=O)(=O)[C@H]1CCCCCC[C@@H]1CCCCOC(=O)c1ncns1, C15H25N3O4S2

Rotational constants (GHz): 0.386, 0.065, 0.060

49
NS(=O)(=O)[C@H]1CCCCCC[C@@H]1CCCCOC(=O)c1ncns1 C15H25N3O4S2
H -1.5620 -0.2367 2.4595
C 0.2108 1.6154 0.7869
H 1.9276 -1.4211 -1.4773
H -3.2545 2.2423 2.2513
H 2.6864 4.0388 1.4923
H -0.8999 0.7279 4.6121
H -1.3233 3.1443 0.7773
S 2.1554 2.1961 2.6058
N 2.3759 -6.4922 -5.2191
H -0.1700 -0.5044 0.6132
H 1.6487 -0.5147 -3.7621
H -1.0082 3.1002 2.7069
C -3.0430 1.2292 1.8951
H -0.0655 -0.9890 -3.7483
C 0.9496 -4.7071 -4.4253
C -1.4571 1.3566 3.9133
N 0.2430 -5.7848 -4.6547
H -1.0469 2.3533 -0.7348
O 1.3380 -2.5010 -3.8541
H 0.9323 2.3081 0.3435
C 0.5245 0.2349 0.2030
H 0.0785 2.8213 4.0436
C -0.4785 2.3222 3.2514
C 0.4966 1.5999 2.3135
H 2.1810 4.3731 3.0541
N 2.0426 3.8016 2.2331
C -2.2386 0.4662 2.9541
H -3.1594 1.7011 -0.1760
H -2.1637 1.9376 4.5106
C -1.1550 2.1609 0.3347
C 0.9250 -1.1867 -1.8400
C 0.4852 0.1747 -1.3173
H 0.5924 0.5622 2.6501
H 1.1380 0.9544 -1.7232
S 2.6086 -4.9350 -4.7623
O -0.7758 -3.2694 -3.6229
C 0.3742 -3.4295 -3.9203
C 0.9233 -1.2129 -3.3520
C -2.4076 1.2992 0.5071
H 0.7105 -7.7298 -5.3493
H -2.2086 0.2813 0.1610
H -2.9135 -0.1487 3.5508
C 1.0897 -6.7517 -5.0981
H -4.0139 0.7459 1.7766
O 3.0340 1.6037 1.6432
H -0.5229 0.3859 -1.6823
H 1.5230 -0.0508 0.5388
H 0.2490 -1.9592 -1.4696
O 2.4243 2.0864 4.0062

### C=Cc1ccc(N)nn1, C6H7N3

Rotational constants (GHz): 5.322, 1.051, 0.878

16
C=Cc1ccc(N)nn1 C6H7N3
N -1.0816 -0.6437 0.8807
H 0.5117 -1.7295 2.4224
H -2.2531 1.5117 -2.6536
N -1.9560 -0.0660 0.0577
C 0.2279 -0.4801 0.7040
H 0.1679 1.5426 -2.0053
C 2.4064 -1.1761 1.7023
N -2.4907 1.3134 -1.6983
C -1.5213 0.6958 -0.9404
C -0.1528 0.9140 -1.1866
H 1.8002 0.4300 -0.4810
H 2.9429 -1.7227 2.4626
H -3.4091 0.9216 -1.5712
C 1.0711 -1.1778 1.6782
H 3.0008 -0.6396 0.9756
C 0.7357 0.3063 -0.3471

### O=[N+]([O-])[C@H](N[C@@H]1CCCNC1)c1cc(OC(F)(F)F)c(Cl)cn1, C12H14ClF3N4O3

Rotational constants (GHz): 0.452, 0.102, 0.097

37
O=[N+]([O-])[C@H](N[C@@H]1CCCNC1)c1cc(OC(F)(F)F)c(Cl)cn1 C12H14ClF3N4O3
O 0.2675 3.4196 3.9652
F 2.3727 3.3770 3.2292
N -1.3006 0.0782 2.0583
H 0.5145 1.1990 -0.4652
F 1.8297 4.4981 4.9831
Cl -1.3282 1.6006 5.7042
O -1.3170 2.6748 -0.9703
H 1.5484 0.1166 -2.1510
C -0.2146 2.2908 3.3308
H -0.6721 -4.0559 -3.4356
C 1.0162 -2.7600 -3.7581
H -1.1402 -1.1372 0.0963
H -2.1383 -0.4194 3.8775
F 1.8917 2.3444 5.0432
H -0.1071 -3.1162 -1.2294
C -0.3619 0.6862 -0.0784
C -0.6771 -2.5048 -1.9360
H -0.8509 -0.4328 -2.4303
H 1.1772 -3.0448 -4.7971
H -1.0783 -2.4552 -4.0519
C -0.5476 0.9547 1.3937
O -2.5493 0.8863 -1.0361
C -1.5215 0.2954 3.3502
C 1.5817 3.4024 4.3017
C -0.4314 -2.9953 -3.3587
N -0.3743 -0.6752 -0.3760
N -1.5278 1.4883 -0.7723
C -0.2328 -1.0592 -1.7760
C 0.0092 2.0838 1.9803
N 1.3256 -1.3428 -3.6104
H 1.8389 -1.5222 -1.5398
H 2.2530 -1.1485 -3.9599
H 0.5899 2.7902 1.4067
C -0.9985 1.3878 4.0374
H 1.6673 -3.3887 -3.1305
H -1.7329 -2.5952 -1.6726
C 1.2190 -0.9209 -2.2223

### CC(=O)C[C@H]1CC[C@@H]1c1ccco1, C11H14O2

Rotational constants (GHz): 0.989, 0.753, 0.518

27
CC(=O)C[C@H]1CC[C@@H]1c1ccco1 C11H14O2
C -0.0131 1.9609 -1.6939
H -0.2838 -1.8597 -0.2559
H 0.6825 2.2469 -2.4767
O -0.2613 -0.0314 -2.9701
H -0.5985 -0.8911 2.6312
H -2.6107 0.9389 -1.2105
C -1.8181 0.1862 -1.1836
C 3.2860 0.0819 0.2594
C -1.3755 -0.0487 0.2507
H 2.3199 -1.4784 -1.0550
C -0.6631 0.6478 -2.0498
O 1.4342 0.3997 1.4656
C -2.2512 -0.8984 1.1957
C -0.9527 -1.4852 1.7906
H -0.9346 -2.5394 2.0551
C 2.7311 0.7734 1.2825
C 1.1600 -0.5606 0.5314
H 0.5326 1.8517 -0.7549
C -0.2253 -1.0653 0.4901
H -1.1161 0.8910 0.7419
H -0.7635 2.7381 -1.5491
C 2.2597 -0.7887 -0.2317
H -2.2011 -0.7382 -1.6155
H -2.9336 -0.3783 1.8633
H 3.1031 1.5225 1.9561
H 4.2949 0.1767 -0.0998
H -2.8017 -1.6524 0.6328

### CC/C=C\[C@H](C=O)C1CCC1, C10H16O

Rotational constants (GHz): 1.341, 0.738, 0.528

27
CC/C=C\[C@H](C=O)C1CCC1 C10H16O
C 1.2688 0.8934 -0.2323
H -0.0349 0.0121 1.2213
H 3.2516 1.4385 0.7125
H 1.1851 -0.2745 -2.1791
H -2.5702 -3.2159 0.1890
O 0.8034 2.9924 1.5749
H 1.3423 1.8143 -0.8131
H 3.5551 -1.1592 -0.6643
C -2.4375 -1.0735 0.5223
C 0.0152 0.9237 0.6175
C 2.6272 0.5930 0.4384
H -1.4052 -2.3909 -0.8520
H -3.4070 -1.0394 1.0241
C -2.2578 0.1871 -0.2654
C 3.0030 -0.2340 -0.8109
H -3.1294 -2.2418 -1.1707
H -1.2398 1.8901 -0.8960
H -3.0543 0.4083 -0.9691
H 2.4938 -0.0513 1.3094
H 1.0580 -1.2286 -0.6890
H -0.8090 2.0630 2.3327
H -1.6851 -1.1569 1.3053
C -1.2216 1.0305 -0.2334
C 0.0105 2.0829 1.5907
C 1.4968 -0.3357 -1.1388
C -2.3831 -2.3061 -0.3793
H 3.5244 0.3785 -1.5446